Enthalpies of homolysis, calculated (gas phase, 298.15 K, some bonds left out, from a machine-learned potential, ±0.5 kcal/mol):

CN(C)c1cc(C2CC2)[nH]n1:

| bond | radicals formed | enthalpy of homolysis (kcal/mol) |
| --- | --- | --- |
| C-N | [CH3] (methyl radical) + C[N]c1cc(C2CC2)[nH]n1 | 70.7 |
| N-H | CN(C)C1=N[N]C(C2CC2)=C1 + [H] (hydrogen atom) | 86.5 |
| C-H | [CH2]N(C)c1cc(C2CC2)[nH]n1 + [H] (hydrogen atom) | 91.2 |
| C-H | CN(C)c1cc([C]2CC2)[nH]n1 + [H] (hydrogen atom) | 97.6 |
| C-N | C[N]C + [c]1cc(C2CC2)[nH]n1 | 101.1 |
| C-H | CN(C)c1cc(C2[CH]C2)[nH]n1 + [H] (hydrogen atom) | 108.3 |
| C-C | CN(C)c1c[c][nH]n1 + [CH]1CC1 | 119.3 |
| C-H | CN(C)c1[c]c(C2CC2)[nH]n1 + [H] (hydrogen atom) | 119.6 |

Fc1cnc(Cc2ccccc2)cn1:

| bond | radicals formed | enthalpy of homolysis (kcal/mol) |
| --- | --- | --- |
| C-H | Fc1cnc([CH]c2ccccc2)cn1 + [H] (hydrogen atom) | 84.0 |
| C-C | Fc1cn[c]cn1 + [CH2]c1ccccc1 (benzyl radical) | 89.5 |
| C-C | [CH2]c1cnc(F)cn1 + [c]1ccccc1 (phenyl radical) | 91.8 |
| C-H | Fc1[c]nc(Cc2ccccc2)cn1 + [H] (hydrogen atom) | 108.1 |
| C-H | Fc1cnc(Cc2ccccc2)[c]n1 + [H] (hydrogen atom) | 108.5 |
| C-H | Fc1cnc(Cc2c[c]ccc2)cn1 + [H] (hydrogen atom) | 112.6 |
| C-H | Fc1cnc(Cc2[c]cccc2)cn1 + [H] (hydrogen atom) | 112.9 |
| C-H | Fc1cnc(Cc2cc[c]cc2)cn1 + [H] (hydrogen atom) | 113.0 |
| C-F | [F] (fluorine atom) + [c]1cnc(Cc2ccccc2)cn1 | 125.0 |

C=Cc1ccc(OC)nn1:

| bond | radicals formed | enthalpy of homolysis (kcal/mol) |
| --- | --- | --- |
| C-O | C=Cc1ccc([O])nn1 + [CH3] (methyl radical) | 72.5 |
| C-H | [CH2]Oc1ccc(C=C)nn1 + [H] (hydrogen atom) | 99.0 |
| C-O | C=Cc1cc[c]nn1 + C[O] (methoxy radical) | 105.7 |
| C-H | C=[C]c1ccc(OC)nn1 + [H] (hydrogen atom) | 106.8 |
| C-H | C=Cc1[c]cc(OC)nn1 + [H] (hydrogen atom) | 110.6 |
| C-H | [CH]=Cc1ccc(OC)nn1 + [H] (hydrogen atom) | 110.7 |
| C-H | C=Cc1c[c]c(OC)nn1 + [H] (hydrogen atom) | 112.8 |
| C-C | [CH]=C (vinyl radical) + COc1cc[c]nn1 | 114.1 |

CC(=O)NC1COC(O[N+](=O)[O-])C1:

| bond | radicals formed | enthalpy of homolysis (kcal/mol) |
| --- | --- | --- |
| N-O | CC(=O)NC1COC([O])C1 + O=[N+][O-] | 40.2 |
| C-O | CC(=O)NC1C[CH]OC1 + [O][N+](=O)[O-] | 85.6 |
| C-C | [CH3] (methyl radical) + O=[C]NC1COC(O[N+](=O)[O-])C1 | 89.4 |
| C-H | CC(=O)N[C]1COC(O[N+](=O)[O-])C1 + [H] (hydrogen atom) | 95.1 |
| C-N | CC([NH])=O + O=[N+]([O-])OC1C[CH]CO1 | 95.5 |
| C-H | CC(=O)NC1[CH]OC(O[N+](=O)[O-])C1 + [H] (hydrogen atom) | 97.5 |
| C-N | C[C]=O (acetyl radical) + [NH]C1COC(O[N+](=O)[O-])C1 | 98.0 |
| C-H | [CH2]C(=O)NC1COC(O[N+](=O)[O-])C1 + [H] (hydrogen atom) | 98.4 |
| C-H | CC(=O)NC1[CH]C(O[N+](=O)[O-])OC1 + [H] (hydrogen atom) | 101.7 |
| N-H | CC(=O)[N]C1COC(O[N+](=O)[O-])C1 + [H] (hydrogen atom) | 108.7 |

C#CCCC(=N)C1CCC1:

| bond | radicals formed | enthalpy of homolysis (kcal/mol) |
| --- | --- | --- |
| C-C | C#C[CH2] + [CH2]C(=N)C1CCC1 | 70.6 |
| C-H | C#CCCC(=N)[C]1CCC1 + [H] (hydrogen atom) | 88.8 |
| C-C | C#CC[CH2] + N=[C]C1CCC1 | 89.6 |
| C-H | C#C[CH]CC(=N)C1CCC1 + [H] (hydrogen atom) | 89.7 |
| C-C | C#CCC[C]=N + [CH]1CCC1 | 89.8 |
| C-H | C#CC[CH]C(=N)C1CCC1 + [H] (hydrogen atom) | 91.2 |
| N-H | C#CCCC(=[N])C1CCC1 + [H] (hydrogen atom) | 91.2 |
| C-H | C#CCCC(=N)C1[CH]CC1 + [H] (hydrogen atom) | 100.3 |
| C-H | C#CCCC(=N)C1C[CH]C1 + [H] (hydrogen atom) | 100.6 |
| C-C | [C]#C + [CH2]CC(=N)C1CCC1 | 126.6 |
| C-H | [C]#CCCC(=N)C1CCC1 + [H] (hydrogen atom) | 133.0 |

COc1coc(Cl)c1NC(=O)c1cc(C(C)C)cnn1:

| bond | radicals formed | enthalpy of homolysis (kcal/mol) |
| --- | --- | --- |
| C-O | [CH3] (methyl radical) + CC(C)c1cnnc(C(=O)Nc2c([O])coc2Cl)c1 | 58.7 |
| C-C | C[CH]c1cnnc(C(=O)Nc2c(OC)coc2Cl)c1 + [CH3] (methyl radical) | 76.6 |
| C-H | COc1coc(Cl)c1NC(=O)c1cc([C](C)C)cnn1 + [H] (hydrogen atom) | 85.9 |
| C-N | COc1coc(Cl)c1[NH] + CC(C)c1cnnc([C]=O)c1 | 86.0 |
| N-H | COc1coc(Cl)c1[N]C(=O)c1cc(C(C)C)cnn1 + [H] (hydrogen atom) | 98.1 |
| C-H | [CH2]Oc1coc(Cl)c1NC(=O)c1cc(C(C)C)cnn1 + [H] (hydrogen atom) | 98.8 |
| C-Cl | COc1co[c]c1NC(=O)c1cc(C(C)C)cnn1 + [Cl] (chlorine atom) | 99.0 |
| C-C | COc1coc(Cl)c1NC(=O)c1c[c]cnn1 + C[CH]C (isopropyl radical) | 101.9 |
| C-H | [CH2]C(C)c1cnnc(C(=O)Nc2c(OC)coc2Cl)c1 + [H] (hydrogen atom) | 102.0 |
| C-C | COc1coc(Cl)c1N[C]=O + CC(C)c1c[c]nnc1 | 102.9 |
| C-O | C[O] (methoxy radical) + CC(C)c1cnnc(C(=O)Nc2[c]coc2Cl)c1 | 103.7 |
| C-H | COc1coc(Cl)c1NC(=O)c1cc(C(C)C)[c]nn1 + [H] (hydrogen atom) | 108.4 |
| C-H | COc1coc(Cl)c1NC(=O)c1[c]c(C(C)C)cnn1 + [H] (hydrogen atom) | 113.8 |
| C-N | COc1[c]c(Cl)oc1 + CC(C)c1cnnc(C([NH])=O)c1 | 120.4 |
| C-H | COc1[c]oc(Cl)c1NC(=O)c1cc(C(C)C)cnn1 + [H] (hydrogen atom) | 120.5 |

Nc1cccc(C=O)n1:

| bond | radicals formed | enthalpy of homolysis (kcal/mol) |
| --- | --- | --- |
| C-H | Nc1cccc([C]=O)n1 + [H] (hydrogen atom) | 93.1 |
| C-C | Nc1ccc[c]n1 + [CH]=O (formyl radical) | 94.3 |
| N-H | [NH]c1cccc(C=O)n1 + [H] (hydrogen atom) | 96.1 |
| C-N | [NH2] (amino radical) + O=Cc1ccc[c]n1 | 106.0 |
| C-H | Nc1c[c]cc(C=O)n1 + [H] (hydrogen atom) | 112.3 |
| C-H | Nc1[c]ccc(C=O)n1 + [H] (hydrogen atom) | 113.3 |
| C-H | Nc1cc[c]c(C=O)n1 + [H] (hydrogen atom) | 116.3 |

CC(=O)COc1cccc(NC(C)=O)c1:

| bond | radicals formed | enthalpy of homolysis (kcal/mol) |
| --- | --- | --- |
| C-O | [CH2]C(C)=O + CC(=O)Nc1cccc([O])c1 | 60.0 |
| C-C | C[C]=O (acetyl radical) + [CH2]Oc1cccc(NC(C)=O)c1 | 80.0 |
| C-N | CC(=O)COc1cccc([NH])c1 + C[C]=O (acetyl radical) | 83.0 |
| C-C | [CH3] (methyl radical) + CC(=O)Nc1cccc(OC[C]=O)c1 | 85.3 |
| C-H | CC(=O)[CH]Oc1cccc(NC(C)=O)c1 + [H] (hydrogen atom) | 86.3 |
| C-C | CC(=O)COc1cccc(N[C]=O)c1 + [CH3] (methyl radical) | 88.0 |
| C-H | [CH2]C(=O)COc1cccc(NC(C)=O)c1 + [H] (hydrogen atom) | 95.7 |
| N-H | CC(=O)COc1cccc([N]C(C)=O)c1 + [H] (hydrogen atom) | 96.3 |
| C-H | [CH2]C(=O)Nc1cccc(OCC(C)=O)c1 + [H] (hydrogen atom) | 98.0 |
| C-O | CC(=O)C[O] + CC(=O)Nc1c[c]ccc1 | 101.3 |
| C-N | CC(=O)COc1c[c]ccc1 + CC([NH])=O | 109.9 |
| C-H | CC(=O)COc1[c]c(NC(C)=O)ccc1 + [H] (hydrogen atom) | 111.1 |
| C-H | CC(=O)COc1c[c]cc(NC(C)=O)c1 + [H] (hydrogen atom) | 112.8 |
| C-H | CC(=O)COc1[c]ccc(NC(C)=O)c1 + [H] (hydrogen atom) | 113.6 |
| C-H | CC(=O)COc1cc[c]c(NC(C)=O)c1 + [H] (hydrogen atom) | 114.1 |